**Conformers, calculated (isolated molecules, atoms numbered as in the SMILES, hydrogens last, machine-learned potential, ±0.1 kcal/mol)**

**CN[C@H]1O[C@]2(C)[C@@H]([C@@H](O)[C@@H]1N(C)C)[C@@H]1S[C@@H]1C[C@H]2S(N)(=O)=O**

| conformer | shape | relative energy (kcal/mol) |
| --- | --- | --- |
| 1 | C1-N2-C3-O4 -56°; C7-C8-O9-H33 162°; C8-C10-N11-C12 148°; C17-C18-S19-N20 -168°; C18-S19-N20-H46 75°; hydrogen bond O9-H···N11 2.21 Å; hydrogen bond N20-H···O4 2.07 Å | 0.00 |
| 2 | C1-N2-C3-O4 80°; C7-C8-O9-H33 55°; C8-C10-N11-C12 -43°; C17-C18-S19-N20 -165°; C18-S19-N20-H46 78°; hydrogen bond N20-H···O4 2.06 Å | 2.38 |
| 3 | C1-N2-C3-O4 -52°; C7-C8-O9-H33 159°; C8-C10-N11-C12 149°; C17-C18-S19-N20 -50°; C18-S19-N20-H46 -120°; hydrogen bond O9-H···N11 2.19 Å | 3.13 |
| 4 | C1-N2-C3-O4 59°; C7-C8-O9-H33 159°; C8-C10-N11-C12 148°; C17-C18-S19-N20 90°; C18-S19-N20-H46 -142°; hydrogen bond O9-H···N11 2.19 Å | 3.53 |
| 5 | C1-N2-C3-O4 74°; C7-C8-O9-H33 -46°; C8-C10-N11-C12 -43°; C17-C18-S19-N20 -65°; C18-S19-N20-H46 -108° | 7.41 |

**CN[C@H]1OC[C@H](N(C)CS(N)(=O)=O)[C@@H]1COc1ccccc1Br**

| conformer | shape | relative energy (kcal/mol) |
| --- | --- | --- |
| 1 | C1-N2-C3-O4 68°; C5-C6-N7-C8 176°; C6-N7-C9-S10 -132°; N7-C9-S10-N11 -177°; C9-S10-N11-H37 -118° | 0.00 |
| 2 | C1-N2-C3-O4 -70°; C5-C6-N7-C8 163°; C6-N7-C9-S10 -117°; N7-C9-S10-N11 -59°; C9-S10-N11-H37 108° | 0.08 |
| 3 | C1-N2-C3-O4 67°; C5-C6-N7-C8 179°; C6-N7-C9-S10 69°; N7-C9-S10-N11 77°; C9-S10-N11-H37 -117° | 1.38 |
| 4 | C1-N2-C3-O4 61°; C5-C6-N7-C8 -179°; C6-N7-C9-S10 68°; N7-C9-S10-N11 -178°; C9-S10-N11-H37 116° | 1.87 |
| 5 | C1-N2-C3-O4 157°; C5-C6-N7-C8 -27°; C6-N7-C9-S10 -76°; N7-C9-S10-N11 173°; C9-S10-N11-H37 119° | 2.74 |